Relaxed molecules: computed positions (Å); atoms in the order of the SMILES, hydrogens last

CC(=O)CCC(=S)Oc1ccccc1

Bonds of each atom but hydrogen, with their lengths:
C1: C2 1.503, H15 1.090, H16 1.086, H17 1.090
C2: C1 1.503, O3 1.211, C4 1.516
O3: C2 1.211
C4: C2 1.516, C5 1.513, H18 1.090, H19 1.094
C5: C4 1.513, C6 1.505, H20 1.093, H21 1.090
C6: C5 1.505, S7 1.624, O8 1.343
S7: C6 1.624
O8: C6 1.343, C9 1.397
C9: O8 1.397, C10 1.384, C14 1.383
C10: C9 1.384, C11 1.389, H22 1.080
C11: C10 1.389, C12 1.391, H23 1.082
C12: C11 1.391, C13 1.390, H24 1.081
C13: C12 1.390, C14 1.391, H25 1.079
C14: C9 1.383, C13 1.391, H26 1.081

Double bonds: C2=O3, C6=S7
Aromatic bonds: C9:C10, C9:C14, C10:C11, C11:C12, C12:C13, C13:C14

atom x y z
C1 3.075 -1.340 2.869
C2 2.293 -0.184 2.311
O3 2.749 0.563 1.474
C4 0.896 0.011 2.867
C5 0.024 0.834 1.945
C6 -0.317 0.149 0.649
S7 -0.098 -1.423 0.305
O8 -0.862 1.054 -0.181
C9 -1.240 0.644 -1.462
C10 -0.302 0.687 -2.479
C11 -0.700 0.344 -3.765
C12 -2.016 -0.031 -4.016
C13 -2.941 -0.062 -2.979
C14 -2.555 0.279 -1.687
H15 2.642 -2.262 2.480
H16 4.116 -1.270 2.568
H17 2.993 -1.374 3.955
H18 0.450 -0.962 3.074
H19 1.006 0.524 3.827
H20 -0.921 1.088 2.431
H21 0.517 1.773 1.694
H22 0.715 0.975 -2.255
H23 0.021 0.369 -4.571
H24 -2.319 -0.296 -5.019
H25 -3.963 -0.351 -3.172
H26 -3.255 0.261 -0.864

C[C@H](C#N)[N+](=O)[O-]

Bonds of each atom but hydrogen, with their lengths:
C1: C2 1.522, H8 1.087, H9 1.088, H10 1.087
C2: C1 1.522, C3 1.461, N5 1.512, H11 1.086
C3: C2 1.461, N4 1.154
N4: C3 1.154
N5: C2 1.512, O6 1.218, O7 1.215
O6: N5 1.218
O7: N5 1.215

Double bond: N5=O6
Triple bond: C3#N4

C2 [C@H]: H11, C3, N5 anticlockwise seen from C1

atom x y z
C1 0.669 0.780 0.697
C2 -0.350 -0.237 0.202
C3 0.189 -1.595 0.181
N4 0.621 -2.664 0.237
N5 -0.772 0.170 -1.192
O6 -1.695 0.962 -1.249
O7 -0.135 -0.270 -2.129
H8 0.223 1.771 0.686
H9 1.551 0.763 0.061
H10 0.961 0.528 1.713
H11 -1.261 -0.209 0.793

C#Cc1cc([SiH3])n[nH]1

Bonds of each atom but hydrogen, with their lengths:
C1: C2 1.206, H9 1.062
C2: C1 1.206, C3 1.417
C3: C2 1.417, C4 1.382, N8 1.359
C4: C3 1.382, C5 1.413, H10 1.075
C5: C4 1.413, Si6 1.860, N7 1.342
Si6: C5 1.860, H11 1.476, H12 1.473, H13 1.473
N7: C5 1.342, N8 1.335
N8: C3 1.359, N7 1.335, H14 1.004

Triple bond: C1#C2
Aromatic bonds: C3:C4, C3:N8, C4:C5, C5:N7, N7:N8

atom x y z
C1 0.902 -2.145 2.989
C2 0.532 -1.514 2.030
C3 0.089 -0.779 0.903
C4 0.652 0.272 0.205
C5 -0.269 0.576 -0.822
Si6 -0.170 1.879 -2.146
N7 -1.332 -0.241 -0.755
N8 -1.093 -1.042 0.286
H9 1.235 -2.695 3.834
H10 1.594 0.745 0.414
H11 1.101 2.606 -1.957
H12 -0.187 1.263 -3.484
H13 -1.295 2.823 -2.032
H14 -1.760 -1.749 0.538

COCOCc1ccc(Cl)cc1

Bonds of each atom but hydrogen, with their lengths:
C1: O2 1.416, H13 1.086, H14 1.095, H15 1.089
O2: C1 1.416, C3 1.395
C3: O2 1.395, O4 1.403, H16 1.091, H17 1.092
O4: C3 1.403, C5 1.424
C5: O4 1.424, C6 1.505, H18 1.090, H19 1.091
C6: C5 1.505, C7 1.390, C12 1.396
C7: C6 1.390, C8 1.392, H20 1.082
C8: C7 1.392, C9 1.386, H21 1.080
C9: C8 1.386, Cl10 1.732, C11 1.391
Cl10: C9 1.732
C11: C9 1.391, C12 1.388, H22 1.079
C12: C6 1.396, C11 1.388, H23 1.081

Aromatic bonds: C6:C7, C6:C12, C7:C8, C8:C9, C9:C11, C11:C12

atom x y z
C1 0.115 -3.264 1.867
O2 -0.412 -1.958 1.718
C3 -0.835 -1.699 0.414
O4 0.218 -1.680 -0.513
C5 1.139 -0.619 -0.282
C6 0.535 0.736 -0.538
C7 0.548 1.724 0.440
C8 -0.003 2.979 0.199
C9 -0.578 3.233 -1.036
Cl10 -1.267 4.790 -1.353
C11 -0.616 2.258 -2.028
C12 -0.057 1.014 -1.771
H13 0.344 -3.395 2.920
H14 -0.622 -4.013 1.560
H15 1.020 -3.398 1.276
H16 -1.342 -0.734 0.453
H17 -1.510 -2.481 0.059
H18 1.961 -0.807 -0.972
H19 1.524 -0.668 0.738
H20 0.989 1.512 1.405
H21 0.006 3.747 0.958
H22 -1.074 2.478 -2.980
H23 -0.085 0.245 -2.530